**Electron affinities of radicals (computed, gas phase, 298.15 K, from a machine-learned potential, ±0.02 eV)**

{"radical": "C[N]c1cncnc1", "anion": "C[N-]c1cncnc1", "electron_affinity_ev": 2.095}
{"radical": "C[N]c1cncnc1C#Cc1ccccc1CNc1cc(C)c[nH]1", "anion": "C[N-]c1cncnc1C#Cc1ccccc1CNc1cc(C)c[nH]1", "electron_affinity_ev": 3.039}
{"radical": "CNc1cncnc1C#Cc1ccccc1C[N]c1cc(C)c[nH]1", "anion": "CNc1cncnc1C#Cc1ccccc1C[N-]c1cc(C)c[nH]1", "electron_affinity_ev": 1.874}
{"radical": "C[N]c1cncnc1CC(O)C=O", "anion": "C[N-]c1cncnc1CC(O)C=O", "electron_affinity_ev": 2.535}
{"radical": "CNc1cncnc1C[C](O)C=O", "anion": "CNc1cncnc1C[C-](O)C=O", "electron_affinity_ev": 2.054}
{"radical": "CNc1cncnc1CC([O])C=O", "anion": "CNc1cncnc1CC([O-])C=O", "electron_affinity_ev": 3.485}
{"radical": "C[N]c1cncnc1N(C(=O)Nc1nncnc1OC)C(F)F", "anion": "C[N-]c1cncnc1N(C(=O)Nc1nncnc1OC)C(F)F", "electron_affinity_ev": 2.907}
{"radical": "CNc1cncnc1N(C(=O)[N]c1nncnc1OC)C(F)F", "anion": "CNc1cncnc1N(C(=O)[N-]c1nncnc1OC)C(F)F", "electron_affinity_ev": 3.619}
{"radical": "C[N]c1cncnc1OCN1CCC(Cl)CC1", "anion": "C[N-]c1cncnc1OCN1CCC(Cl)CC1", "electron_affinity_ev": 2.106}
{"radical": "C[N]c1cnn[nH]1", "anion": "C[N-]c1cnn[nH]1", "electron_affinity_ev": 1.915}
{"radical": "CNC1=CN=N[N]1", "anion": "CNc1cnn[n-]1", "electron_affinity_ev": 2.525}
{"radical": "C[N]c1cnnc(C#N)c1C(=O)Nc1conn1", "anion": "C[N-]c1cnnc(C#N)c1C(=O)Nc1conn1", "electron_affinity_ev": 4.066}
{"radical": "C[N]c1cnnc(C(=O)OCNC(=O)c2cccs2)c1CN", "anion": "C[N-]c1cnnc(C(=O)OCNC(=O)c2cccs2)c1CN", "electron_affinity_ev": 2.985}
{"radical": "CNc1cnnc(C(=O)OC[N]C(=O)c2cccs2)c1CN", "anion": "CNc1cnnc(C(=O)OC[N-]C(=O)c2cccs2)c1CN", "electron_affinity_ev": 3.805}
{"radical": "C[N]c1cnnn1C#N", "anion": "C[N-]c1cnnn1C#N", "electron_affinity_ev": 2.816}
{"radical": "C[N]c1cnnnc1", "anion": "C[N-]c1cnnnc1", "electron_affinity_ev": 2.813}
{"radical": "C[N]c1cnoc1", "anion": "C[N-]c1cnoc1", "electron_affinity_ev": 1.593}
{"radical": "C[N]c1cnon1", "anion": "C[N-]c1cnon1", "electron_affinity_ev": 2.256}